## Bond dissociation enthalpies, computed (isolated molecules, 298.15 K, from a machine-learned potential, ±0.5 kcal/mol)

### C=Cc1ccnc(C(C)C)c1

bond: radicals formed | bond dissociation enthalpy (kcal/mol)
- C-C: [CH]=C + CC(C)c1c[c]ccn1 | 115.3
- C-H: C=Cc1[c]cnc(C(C)C)c1 + [H] | 113.1
- C-H: C=Cc1[c]c(C(C)C)ncc1 + [H] | 112.3
- C-H: [CH]=Cc1ccnc(C(C)C)c1 + [H] | 111.1
- C-H: C=Cc1c[c]nc(C(C)C)c1 + [H] | 106.9
- C-H: C=[C]c1ccnc(C(C)C)c1 + [H] | 103.7
- C-H: [CH2]C(C)c1cc(C=C)ccn1 + [H] | 102.3
- C-C: C=Cc1c[c]ncc1 + C[CH]C | 98.1
- C-H: C=Cc1ccnc([C](C)C)c1 + [H] | 86.8
- C-C: C=Cc1ccnc([CH]C)c1 + [CH3] | 77.1

### COc1cocc1C(C)=O

- C-H: COc1[c]occ1C(C)=O + [H] | 120.8
- C-H: COc1co[c]c1C(C)=O + [H] | 120.6
- C-C: COc1[c]coc1 + C[C]=O | 106.3
- C-O: C[O] + CC(=O)c1[c]coc1 | 105.3
- C-H: [CH2]Oc1cocc1C(C)=O + [H] | 98.8
- C-H: [CH2]C(=O)c1cocc1OC + [H] | 95.9
- C-C: COc1cocc1[C]=O + [CH3] | 85.8
- C-O: [CH3] + CC(=O)c1cocc1[O] | 60.4

### CNc1ccccc1N(C)S(=O)(=O)c1cc[nH]c1F

- C-F: CNc1ccccc1N(C)S(=O)(=O)c1[c][nH]cc1 + [F] | 128.8
- C-H: CNc1ccccc1N(C)S(=O)(=O)c1[c]c[nH]c1F + [H] | 121.1
- C-H: CNc1ccccc1N(C)S(=O)(=O)c1c[c][nH]c1F + [H] | 120.7
- C-H: CNc1cc[c]cc1N(C)S(=O)(=O)c1cc[nH]c1F + [H] | 113.7
- C-H: CNc1[c]cccc1N(C)S(=O)(=O)c1cc[nH]c1F + [H] | 112.8
- C-H: CNc1c[c]ccc1N(C)S(=O)(=O)c1cc[nH]c1F + [H] | 112.5
- C-H: CNc1ccc[c]c1N(C)S(=O)(=O)c1cc[nH]c1F + [H] | 112.4
- C-N: C[NH] + CN(c1[c]cccc1)S(=O)(=O)c1cc[nH]c1F | 105.5
- C-N: CNc1[c]cccc1 + C[N]S(=O)(=O)c1cc[nH]c1F | 102.4
- C-H: [CH2]N(c1ccccc1NC)S(=O)(=O)c1cc[nH]c1F + [H] | 95.8
- C-S: CNc1ccccc1N(C)[S](=O)=O + Fc1[c]cc[nH]1 | 92.9
- C-H: [CH2]Nc1ccccc1N(C)S(=O)(=O)c1cc[nH]c1F + [H] | 91.8
- N-H: C[N]c1ccccc1N(C)S(=O)(=O)c1cc[nH]c1F + [H] | 91.6
- N-H: CNc1ccccc1N(C)S(=O)(=O)C1=C(F)[N]C=C1 + [H] | 89.0
- C-N: [CH3] + CN(c1ccccc1[NH])S(=O)(=O)c1cc[nH]c1F | 75.4
- C-N: CNc1ccccc1[N]S(=O)(=O)c1cc[nH]c1F + [CH3] | 67.6
- N-S: C[N]c1ccccc1NC + O=[S](=O)c1cc[nH]c1F | 57.3